Computed geometry of CN(C)[C@@H]1CC[C@@H]1c1ccc(C#N)cc1, C13H16N2 (isolated molecules, Å, at the energy minimum):

31
CN(C)[C@@H]1CC[C@@H]1c1ccc(C#N)cc1
C 2.1280 0.4722 -0.9846
N 0.9881 1.3452 -0.7667
C 1.3260 2.7097 -1.1332
C -0.1486 0.8936 -1.5305
C -1.4797 1.6334 -1.3035
C -2.2000 0.2684 -1.2707
C -0.8291 -0.4552 -1.1213
C -0.5383 -0.9920 0.2473
C -0.1756 -2.3319 0.3958
C 0.0925 -2.8761 1.6445
C 0.0009 -2.0700 2.7781
C 0.2820 -2.6172 4.0734
N 0.5103 -3.0598 5.1194
C -0.3639 -0.7276 2.6497
C -0.6298 -0.1994 1.3968
H 2.9677 0.8147 -0.3827
H 1.8814 -0.5437 -0.6809
H 2.4396 0.4567 -2.0411
H 2.1539 3.0559 -0.5172
H 0.4728 3.3636 -0.9629
H 1.6216 2.7943 -2.1911
H 0.0884 0.8509 -2.6076
H -1.4908 2.1295 -0.3343
H -1.7882 2.3426 -2.0679
H -2.6843 0.0256 -2.2138
H -2.9043 0.1070 -0.4579
H -0.6671 -1.2527 -1.8448
H -0.1006 -2.9596 -0.4824
H 0.3723 -3.9145 1.7452
H -0.4318 -0.1072 3.5317
H -0.8934 0.8437 1.3131

Rotational constants (GHz): 1.210, 0.336, 0.311